Electron affinities of radicals, computed (isolated molecules, 298.15 K, ±2 kJ/mol)

| radical | anion | electron affinity (kJ/mol) |
| --- | --- | --- |
| [NH]c1cccc(N)c1CO | [NH-]c1cccc(N)c1CO | 192.3 |
| Nc1cccc(N)c1C[O] | Nc1cccc(N)c1C[O-] | 233.9 |
| [CH2]S(=O)(=O)c1ccc(C(C)(C)C)nn1 | [CH2-]S(=O)(=O)c1ccc(C(C)(C)C)nn1 | 244.3 |
| O=C1OC([N+](=O)[O-])C[C]1C1CC1 | O=C1OC([N+](=O)[O-])C[C-]1C1CC1 | 211.9 |